Electron affinities of radicals, computed (gas phase, 298.15 K, ±0.02 eV)

radical: anion; electron affinity (eV)
- [C]#CCCP(=O)(O)O: [C-]#CCCP(=O)(O)O; 3.849
- C#CCCP([O])(=O)O: C#CCCP(=O)([O-])O; 4.376